Bond dissociation enthalpies (calculated, isolated molecules, 298.15 K, ±2 kJ/mol)

C#CCN=CCC(C)=O

{"bond": "C-C", "radicals_formed": "[C]#C + [CH2]N=CCC(C)=O", "bond_dissociation_enthalpy_kj_per_mol": 462}
{"bond": "C-N", "radicals_formed": "C#C[CH2] + CC(=O)CC=[N]", "bond_dissociation_enthalpy_kj_per_mol": 259}
{"bond": "C-C", "radicals_formed": "[CH]=NCC#C + [CH2]C(C)=O", "bond_dissociation_enthalpy_kj_per_mol": 354}
{"bond": "C-C", "radicals_formed": "C#CCN=C[CH2] + acetyl radical, C[C]=O", "bond_dissociation_enthalpy_kj_per_mol": 302}
{"bond": "C-C", "radicals_formed": "C#CCN=CC[C]=O + methyl radical, [CH3]", "bond_dissociation_enthalpy_kj_per_mol": 356}
{"bond": "C-H", "radicals_formed": "[C]#CCN=CCC(C)=O + hydrogen atom, [H]", "bond_dissociation_enthalpy_kj_per_mol": 557}
{"bond": "C-H", "radicals_formed": "C#C[CH]N=CCC(C)=O + hydrogen atom, [H]", "bond_dissociation_enthalpy_kj_per_mol": 334}
{"bond": "C-H", "radicals_formed": "C#CCN=[C]CC(C)=O + hydrogen atom, [H]", "bond_dissociation_enthalpy_kj_per_mol": 406}
{"bond": "C-H", "radicals_formed": "C#CCN=C[CH]C(C)=O + hydrogen atom, [H]", "bond_dissociation_enthalpy_kj_per_mol": 357}
{"bond": "C-H", "radicals_formed": "C#CCN=CCC([CH2])=O + hydrogen atom, [H]", "bond_dissociation_enthalpy_kj_per_mol": 402}

C#CCN=CCC(N)=O

{"bond": "C-C", "radicals_formed": "[C]#C + [CH2]N=CCC(N)=O", "bond_dissociation_enthalpy_kj_per_mol": 464}
{"bond": "C-N", "radicals_formed": "C#C[CH2] + [N]=CCC(N)=O", "bond_dissociation_enthalpy_kj_per_mol": 266}
{"bond": "C-C", "radicals_formed": "[CH]=NCC#C + [CH2]C(N)=O", "bond_dissociation_enthalpy_kj_per_mol": 372}
{"bond": "C-C", "radicals_formed": "C#CCN=C[CH2] + N[C]=O", "bond_dissociation_enthalpy_kj_per_mol": 325}
{"bond": "C-N", "radicals_formed": "C#CCN=CC[C]=O + amino radical, [NH2]", "bond_dissociation_enthalpy_kj_per_mol": 422}
{"bond": "C-H", "radicals_formed": "[C]#CCN=CCC(N)=O + hydrogen atom, [H]", "bond_dissociation_enthalpy_kj_per_mol": 559}
{"bond": "C-H", "radicals_formed": "C#C[CH]N=CCC(N)=O + hydrogen atom, [H]", "bond_dissociation_enthalpy_kj_per_mol": 336}
{"bond": "C-H", "radicals_formed": "C#CCN=[C]CC(N)=O + hydrogen atom, [H]", "bond_dissociation_enthalpy_kj_per_mol": 407}
{"bond": "C-H", "radicals_formed": "C#CCN=C[CH]C(N)=O + hydrogen atom, [H]", "bond_dissociation_enthalpy_kj_per_mol": 361}
{"bond": "N-H", "radicals_formed": "C#CCN=CCC([NH])=O + hydrogen atom, [H]", "bond_dissociation_enthalpy_kj_per_mol": 478}